Electron affinities of radicals, calculated (gas phase, 298.15 K, ±0.5 kcal/mol):

radical,anion,electron affinity (kcal/mol)
[CH2]C(=O)OC1CC(=O)N(O)C1,[CH2-]C(=O)OC1CC(=O)N(O)C1,51.8
CC(=O)OC1[CH]C(=O)N(O)C1,CC(=O)OC1[CH-]C(=O)N(O)C1,57.8
CC(=O)OC1CC(=O)N([O])C1,CC(=O)OC1CC(=O)N([O-])C1,41.4
[CH2]C(=O)c1nc(SC)cs1,[CH2-]C(=O)c1nc(SC)cs1,56.4
[C]#Cc1cccc(C=CCN(C)C)c1,[C-]#Cc1cccc(C=CCN(C)C)c1,74.7